**Reaction thermochemistry, computed (isolated molecules, 298.15 K, from a machine-learned potential, ±3 kJ/mol)**

| reaction | heat of reaction (kJ/mol) |
| --- | --- |
| CC1CCCCC1N + ClCl (chlorine) ⇌ CC1C(N)CCCC1Cl + Cl (hydrogen chloride) | -132 |
| CC1CCCCC1N(C)C + ClCl (chlorine) ⇌ CC1C(Cl)CCCC1N(C)C + Cl (hydrogen chloride) | -133 |
| CC1CCCCC1O + ClCl (chlorine) ⇌ OC1CCCCC1CCl + Cl (hydrogen chloride) | -122 |
| CC1CCCCC1S(C)(=O)=O + ClCl (chlorine) ⇌ CC1CC(Cl)CCC1S(C)(=O)=O + Cl (hydrogen chloride) | -134 |
| CCC1CCCCC1C + C (methane) ⇌ CC (ethane) + CC1CCCCC1C | 6 |
| CCC1CCCCC1C#N + ClCl (chlorine) ⇌ CCC1CCCCC1(Cl)C#N + Cl (hydrogen chloride) | -113 |